Computed isomers (isolated molecules, 298.15 K, ±0.009 eV)

C6H14OSi

isomer: ΔH relative to the lowest isomer listed (eV)
CC(C)CO/C=C/[SiH3]: 0.000
CC(C)CO/C=C\[SiH3]: 0.091

C10H16OS

C=C[C@@H](COC)S/C=C/C(=C)C: 0.000
C=C[C@@H](COC)S/C=C\C(=C)C: 0.093